# Bond strengths (calculated, gas phase, 298.15 K, ±0.5 kcal/mol)

## O=C1CCCCN1c1ccccc1

bond: radicals formed, bond dissociation enthalpy (kcal/mol)
- C-N: O=C1CCCC[N]1 + phenyl radical ([c]1ccccc1), 104.1
- C-H: O=C1[CH]CCCN1c1ccccc1 + hydrogen atom ([H]), 92.7
- C-H: O=C1C[CH]CCN1c1ccccc1 + hydrogen atom ([H]), 97.9
- C-H: O=C1CC[CH]CN1c1ccccc1 + hydrogen atom ([H]), 98.9
- C-H: O=C1CCC[CH]N1c1ccccc1 + hydrogen atom ([H]), 90.8
- C-H: O=C1CCCCN1c1[c]cccc1 + hydrogen atom ([H]), 111.9
- C-H: O=C1CCCCN1c1c[c]ccc1 + hydrogen atom ([H]), 112.6
- C-H: O=C1CCCCN1c1cc[c]cc1 + hydrogen atom ([H]), 113.2

## Clc1ncccc1Br

- C-Cl: chlorine atom ([Cl]) + Brc1[c]nccc1, 91.9
- C-Br: Clc1[c]cccn1 + bromine atom ([Br]), 80.9
- C-H: Clc1n[c]ccc1Br + hydrogen atom ([H]), 108.8
- C-H: Clc1nc[c]cc1Br + hydrogen atom ([H]), 114.1
- C-H: Clc1ncc[c]c1Br + hydrogen atom ([H]), 113.6

## COc1coc(OC(C)=O)n1

- C-O: methyl radical ([CH3]) + CC(=O)Oc1nc([O])co1, 58.6
- C-O: methoxy radical (C[O]) + CC(=O)Oc1n[c]co1, 107.7
- C-O: COc1co[c]n1 + CC([O])=O, 105.8
- C-O: COc1coc([O])n1 + acetyl radical (C[C]=O), 53.3
- C-C: COc1coc(O[C]=O)n1 + methyl radical ([CH3]), 95.2
- C-H: [CH2]Oc1coc(OC(C)=O)n1 + hydrogen atom ([H]), 98.3
- C-H: COc1[c]oc(OC(C)=O)n1 + hydrogen atom ([H]), 122.0
- C-H: [CH2]C(=O)Oc1nc(OC)co1 + hydrogen atom ([H]), 98.7

## COC1CC(N(C)C)C1

- C-O: methyl radical ([CH3]) + CN(C)C1CC([O])C1, 82.3
- C-O: methoxy radical (C[O]) + CN(C)C1C[CH]C1, 88.9
- C-N: COC1C[CH]C1 + C[N]C, 82.7
- C-N: C[N]C1CC(OC)C1 + methyl radical ([CH3]), 79.0
- C-H: [CH2]OC1CC(N(C)C)C1 + hydrogen atom ([H]), 96.2
- C-H: CO[C]1CC(N(C)C)C1 + hydrogen atom ([H]), 96.0
- C-H: COC1[CH]C(N(C)C)C1 + hydrogen atom ([H]), 103.2
- C-H: COC1C[C](N(C)C)C1 + hydrogen atom ([H]), 92.6
- C-H: [CH2]N(C)C1CC(OC)C1 + hydrogen atom ([H]), 92.9

## CN(C)N1CCOC(CN)C1

- C-N: methyl radical ([CH3]) + C[N]N1CCOC(CN)C1, 64.1
- N-N: C[N]C + NCC1C[N]CCO1, 57.3
- C-C: CN(C)N1C[CH]OCC1 + [CH2]N, 82.9
- C-N: [CH2]C1CN(N(C)C)CCO1 + amino radical ([NH2]), 87.2
- C-H: [CH2]N(C)N1CCOC(CN)C1 + hydrogen atom ([H]), 92.8
- C-H: CN(C)N1[CH]COC(CN)C1 + hydrogen atom ([H]), 93.1
- C-H: CN(C)N1C[CH]OC(CN)C1 + hydrogen atom ([H]), 97.4
- C-H: CN(C)N1CCO[C](CN)C1 + hydrogen atom ([H]), 96.7
- C-H: CN(C)N1CCOC([CH]N)C1 + hydrogen atom ([H]), 92.1
- N-H: CN(C)N1CCOC(C[NH])C1 + hydrogen atom ([H]), 100.1
- C-H: CN(C)N1[CH]C(CN)OCC1 + hydrogen atom ([H]), 92.9

## N#Cc1ccc(C(=O)O)s1

- C-C: [C]#N + O=C(O)c1cc[c]s1, 135.4
- C-C: N#Cc1cc[c]s1 + O=[C]O, 110.2
- C-O: N#Cc1ccc([C]=O)s1 + hydroxyl radical ([OH]), 108.9
- C-H: N#Cc1[c]cc(C(=O)O)s1 + hydrogen atom ([H]), 117.5
- C-H: N#Cc1c[c]c(C(=O)O)s1 + hydrogen atom ([H]), 117.6
- O-H: N#Cc1ccc(C([O])=O)s1 + hydrogen atom ([H]), 111.6

## CN=C(CCl)OC

- C-N: methyl radical ([CH3]) + COC(=[N])CCl, 79.6
- C-C: CN=[C]OC + [CH2]Cl, 88.9
- C-Cl: [CH2]C(=NC)OC + chlorine atom ([Cl]), 74.4
- C-O: CN=[C]CCl + methoxy radical (C[O]), 93.7
- C-O: CN=C([O])CCl + methyl radical ([CH3]), 72.0
- C-H: [CH2]N=C(CCl)OC + hydrogen atom ([H]), 88.4
- C-H: CN=C([CH]Cl)OC + hydrogen atom ([H]), 90.5
- C-H: [CH2]OC(CCl)=NC + hydrogen atom ([H]), 98.9

## C#Cc1cnc(Cc2ccccc2)nc1

- C-C: [C]#C + [c]1cnc(Cc2ccccc2)nc1, 141.0
- C-C: C#Cc1cn[c]nc1 + benzyl radical ([CH2]c1ccccc1), 90.8
- C-C: C#Cc1cnc([CH2])nc1 + phenyl radical ([c]1ccccc1), 92.2
- C-H: [C]#Cc1cnc(Cc2ccccc2)nc1 + hydrogen atom ([H]), 131.7
- C-H: C#Cc1[c]nc(Cc2ccccc2)nc1 + hydrogen atom ([H]), 107.3
- C-H: C#Cc1cnc([CH]c2ccccc2)nc1 + hydrogen atom ([H]), 81.6
- C-H: C#Cc1cnc(Cc2[c]cccc2)nc1 + hydrogen atom ([H]), 113.0
- C-H: C#Cc1cnc(Cc2c[c]ccc2)nc1 + hydrogen atom ([H]), 112.5
- C-H: C#Cc1cnc(Cc2cc[c]cc2)nc1 + hydrogen atom ([H]), 112.8